# Enthalpies of isomers, computed (isolated molecules, 298.15 K)

## C12H17N6O2P (±4 kJ/mol)

| isomer | ΔH relative to the lowest isomer listed (kJ/mol) |
| --- | --- |
| C[P@](CNC(=O)[C@@H]1CCCNc2nonc21)c1cc[nH]n1 | 0 |
| CP(C)[C@H]1C[C@](/C=N/O)(Oc2cncc3n[nH]nc23)CN1 | 129 |

## C8H18O3Si (±2 kJ/mol)

| isomer | ΔH relative to the lowest isomer listed (kJ/mol) |
| --- | --- |
| C[Si](C)(C)CC(=O)C[C@H](O)CO | 0 |
| C[Si](C)(C)CC(=O)[C@H](O)CCO | 5 |
| CC(=O)C[C@H](O)[C@@H](O)[Si](C)(C)C | 22 |
| CO[C@](O)(C[Si](C)(C)C)C(C)=O | 23 |
| COC(C=O)(C[Si](C)(C)C)OC | 117 |
| C[Si](C)(C)C[C@H](O)[C@@H](O)[C@@H]1CO1 | 127 |
| COC(CC=O)(OC)[Si](C)(C)C | 140 |
| CO[C@](O)(C[Si](C)(C)C)[C@H]1CO1 | 142 |

## C12H21NS (±1 kJ/mol)

| isomer | ΔH relative to the lowest isomer listed (kJ/mol) |
| --- | --- |
| C[C@H]1CCN[C@H]2[C@@H]3CCSC[C@H]3C[C@H]21 | 0 |
| C[C@H]1CCN[C@H]2[C@@H]1C[C@H]1CSCC[C@H]12 | 3 |
| C[C@H]1CCN[C@@H]2[C@H]3CCSC[C@H]3C[C@H]21 | 7 |
| C[C@H]1CCN[C@H]2[C@H]3CCSC[C@@H]3C[C@@H]21 | 11 |

## C9H9ClN4O2S (±3 kJ/mol)

| isomer | ΔH relative to the lowest isomer listed (kJ/mol) |
| --- | --- |
| Nc1[nH]nc(NS(=O)(=O)c2ccccc2)c1Cl | 0 |
| NNc1cc(Cl)c(S(N)(=O)=O)c2cnccc12 | 41 |
| CNc1c[nH]cc1S(=O)(=O)c1ccc(Cl)nn1 | 124 |

## C12H21NS2 (±1 kJ/mol)

| isomer | ΔH relative to the lowest isomer listed (kJ/mol) |
| --- | --- |
| C1CC[C@H]2CCS[C@H]3NCSC[C@]23CC1 | 0 |
| C1CC[C@H]2CCS[C@H]3NCSC[C@@]23CC1 | 5 |
| C1CC[C@H]2CCS[C@@H]3NCSC[C@]23CC1 | 5 |
| C1CC[C@H]2CCS[C@@H]3NCSC[C@@]23CC1 | 12 |

## C12H16N2OS2 (±1.1 kJ/mol)

| isomer | ΔH relative to the lowest isomer listed (kJ/mol) |
| --- | --- |
| O=C(N[C@H]1CNc2ccsc21)[C@@H]1CCCCS1 | 0 |
| O=C(N[C@H]1CNc2ccsc21)[C@H]1CCCCS1 | 5 |

## C9H9FO2 (±0.9 kJ/mol)

| isomer | ΔH relative to the lowest isomer listed (kJ/mol) |
| --- | --- |
| OCO/C=C\c1ccc(F)cc1 | 0 |
| OCO/C=C/c1ccc(F)cc1 | 3 |

## C7H12N2O3 (±0.9 kJ/mol)

| isomer | ΔH relative to the lowest isomer listed (kJ/mol) |
| --- | --- |
| C=CO[C@H](/C=C/[N+](=O)[O-])N(C)C | 0 |
| C=CO[C@H](/C=C\[N+](=O)[O-])N(C)C | 12 |